Conformers (calculated, gas phase, atoms numbered as in the SMILES, hydrogens last, ±0.1 kcal/mol)

C=C[C@H]1CCCCC[C@H]1S[C@H](CO)c1ccccc1:

conformer,shape,relative energy (kcal/mol)
1,C1-C2-C3-C4 113°; C8-C9-S10-C11 -79°; C9-S10-C11-C12 -158°; S10-C11-C12-O13 64°; C11-C12-O13-H38 -50°,0.00
2,C1-C2-C3-C4 122°; C8-C9-S10-C11 -157°; C9-S10-C11-C12 -164°; S10-C11-C12-O13 65°; C11-C12-O13-H38 -52°,0.19
3,C1-C2-C3-C4 6°; C8-C9-S10-C11 -84°; C9-S10-C11-C12 -161°; S10-C11-C12-O13 65°; C11-C12-O13-H38 -50°,1.53
4,C1-C2-C3-C4 14°; C8-C9-S10-C11 -167°; C9-S10-C11-C12 170°; S10-C11-C12-O13 168°; C11-C12-O13-H38 173°,1.95
5,C1-C2-C3-C4 -138°; C8-C9-S10-C11 -72°; C9-S10-C11-C12 -147°; S10-C11-C12-O13 63°; C11-C12-O13-H38 -51°,2.79

C=C[C@H]1CCCCC[C@H]1S[C@@H](CO)c1ccccc1:

conformer,shape,relative energy (kcal/mol)
1,C1-C2-C3-C4 115°; C8-C9-S10-C11 -103°; C9-S10-C11-C12 67°; S10-C11-C12-O13 51°; C11-C12-O13-H38 -40°,0.00
2,C1-C2-C3-C4 101°; C8-C9-S10-C11 -165°; C9-S10-C11-C12 145°; S10-C11-C12-O13 -178°; C11-C12-O13-H38 -60°,0.51
3,C1-C2-C3-C4 -18°; C8-C9-S10-C11 -137°; C9-S10-C11-C12 78°; S10-C11-C12-O13 -174°; C11-C12-O13-H38 -61°,1.80
4,C1-C2-C3-C4 9°; C8-C9-S10-C11 -162°; C9-S10-C11-C12 80°; S10-C11-C12-O13 -174°; C11-C12-O13-H38 -61°,1.81
5,C1-C2-C3-C4 -138°; C8-C9-S10-C11 -135°; C9-S10-C11-C12 166°; S10-C11-C12-O13 -65°; C11-C12-O13-H38 50°,2.36

C=C[C@H]1CCCCC[C@@H]1S[C@@H](CO)c1ccccc1:

conformer,shape,relative energy (kcal/mol)
1,C1-C2-C3-C4 -17°; C8-C9-S10-C11 131°; C9-S10-C11-C12 169°; S10-C11-C12-O13 -65°; C11-C12-O13-H38 53°,0.00
2,C1-C2-C3-C4 -112°; C8-C9-S10-C11 -54°; C9-S10-C11-C12 162°; S10-C11-C12-O13 -65°; C11-C12-O13-H38 52°,0.67
3,C1-C2-C3-C4 -20°; C8-C9-S10-C11 141°; C9-S10-C11-C12 -175°; S10-C11-C12-O13 -175°; C11-C12-O13-H38 -61°,0.69
4,C1-C2-C3-C4 -10°; C8-C9-S10-C11 -56°; C9-S10-C11-C12 148°; S10-C11-C12-O13 -64°; C11-C12-O13-H38 53°,1.50
5,C1-C2-C3-C4 24°; C8-C9-S10-C11 76°; C9-S10-C11-C12 161°; S10-C11-C12-O13 -177°; C11-C12-O13-H38 -60°,2.00

C=C[C@H]1CCCCN1CBr:

conformer,shape,relative energy (kcal/mol)
1,C1-C2-C3-C4 118°; C7-N8-C9-Br10 -67°; C2 on C3 equatorial; C9 on N8 equatorial,0.00
2,C1-C2-C3-C4 -15°; C7-N8-C9-Br10 -70°; C2 on C3 equatorial; C9 on N8 equatorial,2.18
3,C1-C2-C3-C4 121°; C7-N8-C9-Br10 -71°,5.39
4,C1-C2-C3-C4 -119°; C7-N8-C9-Br10 -71°,6.04
5,C1-C2-C3-C4 110°; C7-N8-C9-Br10 78°; C2 on C3 equatorial; C9 on N8 equatorial,7.16

C=C[C@H]1CCCCN1[Si](C)(C)C:

conformer,shape,relative energy (kcal/mol)
1,C1-C2-C3-C4 -138°; C7-N8-Si9-C10 57°; C2 on C3 axial; Si9 on N8 equatorial,0.00
2,C1-C2-C3-C4 12°; C7-N8-Si9-C10 139°; C2 on C3 axial; Si9 on N8 axial,0.97
3,C1-C2-C3-C4 115°; C7-N8-Si9-C10 -85°; C2 on C3 equatorial; Si9 on N8 equatorial,1.19
4,C1-C2-C3-C4 -3°; C7-N8-Si9-C10 -139°; C2 on C3 equatorial; Si9 on N8 axial,1.61

C=C[C@H]1CCCCN1[Si](C)(C)CCO:

conformer,shape,relative energy (kcal/mol)
1,C1-C2-C3-C4 110°; C7-N8-Si9-C10 -62°; N8-Si9-C12-C13 60°; Si9-C12-C13-O14 -63°; C12-C13-O14-H37 49°; C2 on C3 equatorial; Si9 on N8 equatorial,0.00
2,C1-C2-C3-C4 -135°; C7-N8-Si9-C10 -155°; N8-Si9-C12-C13 -79°; Si9-C12-C13-O14 53°; C12-C13-O14-H37 176°; C2 on C3 axial; Si9 on N8 equatorial,0.41
3,C1-C2-C3-C4 -139°; C7-N8-Si9-C10 57°; N8-Si9-C12-C13 -62°; Si9-C12-C13-O14 176°; C12-C13-O14-H37 -180°; C2 on C3 axial; Si9 on N8 equatorial,0.66
4,C1-C2-C3-C4 112°; C7-N8-Si9-C10 -44°; N8-Si9-C12-C13 55°; Si9-C12-C13-O14 179°; C12-C13-O14-H37 180°; C2 on C3 axial; Si9 on N8 equatorial,1.29
5,C1-C2-C3-C4 113°; C7-N8-Si9-C10 33°; N8-Si9-C12-C13 178°; Si9-C12-C13-O14 -176°; C12-C13-O14-H37 -54°; C2 on C3 equatorial; Si9 on N8 equatorial,2.16